**Conformers, computed (gas phase, atoms numbered as in the SMILES, hydrogens last, ±0.4 kJ/mol)**

**C=C[C@H](O/C=C\c1ccco1)c1ccco1**

| conformer | shape | relative energy (kJ/mol) |
| --- | --- | --- |
| 1 | C1-C2-C3-O4 -2°; C2-C3-O4-C5 163°; C3-O4-C5-C6 167°; C5-C6-C7-C8 -2°; C2-C3-C12-C13 28° | 0.00 |
| 2 | C1-C2-C3-O4 -120°; C2-C3-O4-C5 69°; C3-O4-C5-C6 -173°; C5-C6-C7-C8 -1°; C2-C3-C12-C13 -126° | 1.62 |
| 3 | C1-C2-C3-O4 -4°; C2-C3-O4-C5 167°; C3-O4-C5-C6 170°; C5-C6-C7-C8 -4°; C2-C3-C12-C13 -124° | 1.95 |
| 4 | C1-C2-C3-O4 136°; C2-C3-O4-C5 170°; C3-O4-C5-C6 180°; C5-C6-C7-C8 -2°; C2-C3-C12-C13 -114° | 2.51 |
| 5 | C1-C2-C3-O4 -119°; C2-C3-O4-C5 -72°; C3-O4-C5-C6 163°; C5-C6-C7-C8 1°; C2-C3-C12-C13 2° | 4.95 |

**CSc1nnc(NC[C@H]([C@H](O)c2ccccc2)n2cnnn2)s1**

| conformer | shape | relative energy (kJ/mol) |
| --- | --- | --- |
| 1 | C1-S2-C3-N4 0°; N5-C6-N7-C8 -158°; C6-N7-C8-C9 -156°; N7-C8-C9-C10 50°; C8-C9-C10-O11 173°; hydrogen bond N7-H···N22 2.26 Å | 0.00 |
| 2 | C1-S2-C3-N4 0°; N5-C6-N7-C8 -13°; C6-N7-C8-C9 -68°; N7-C8-C9-C10 -80°; C8-C9-C10-O11 168°; hydrogen bond O11-H···N22 2.00 Å | 2.66 |
| 3 | C1-S2-C3-N4 1°; N5-C6-N7-C8 16°; C6-N7-C8-C9 -128°; N7-C8-C9-C10 -174°; C8-C9-C10-O11 61° | 3.00 |
| 4 | C1-S2-C3-N4 91°; N5-C6-N7-C8 14°; C6-N7-C8-C9 -150°; N7-C8-C9-C10 54°; C8-C9-C10-O11 175°; hydrogen bond N7-H···N22 2.19 Å | 3.66 |
| 5 | C1-S2-C3-N4 0°; N5-C6-N7-C8 9°; C6-N7-C8-C9 -176°; N7-C8-C9-C10 -179°; C8-C9-C10-O11 -59° | 8.67 |

**CSc1nnc(NC[C@H]([C@@H](O)c2ccccc2)n2cnnn2)s1**

| conformer | shape | relative energy (kJ/mol) |
| --- | --- | --- |
| 1 | C1-S2-C3-N4 1°; N5-C6-N7-C8 -11°; C6-N7-C8-C9 -75°; N7-C8-C9-C10 122°; C8-C9-C10-O11 -68°; hydrogen bond O11-H···N5 1.83 Å | 0.00 |
| 2 | C1-S2-C3-N4 0°; N5-C6-N7-C8 -15°; C6-N7-C8-C9 129°; N7-C8-C9-C10 -177°; C8-C9-C10-O11 173° | 6.98 |
| 3 | C1-S2-C3-N4 2°; N5-C6-N7-C8 131°; C6-N7-C8-C9 -89°; N7-C8-C9-C10 49°; C8-C9-C10-O11 59°; hydrogen bond N7-H···N22 2.27 Å | 9.17 |
| 4 | C1-S2-C3-N4 -1°; N5-C6-N7-C8 149°; C6-N7-C8-C9 161°; N7-C8-C9-C10 180°; C8-C9-C10-O11 60° | 14.39 |
| 5 | C1-S2-C3-N4 4°; N5-C6-N7-C8 -16°; C6-N7-C8-C9 -94°; N7-C8-C9-C10 177°; C8-C9-C10-O11 57° | 15.18 |